# Electron affinities of radicals (computed, gas phase, 298.15 K, from a machine-learned potential, ±0.5 kcal/mol)

radical: anion, electron affinity (kcal/mol)
CC(=O)NC1CC(=O)N([O])C1: CC(=O)NC1CC(=O)N([O-])C1, 43.9
[CH2]C(=O)NC1CC(=O)N(O)C1: [CH2-]C(=O)NC1CC(=O)N(O)C1, 47.6
[CH2]C(=O)CC=NCC(C)(C)C: [CH2-]C(=O)CC=NCC(C)(C)C, 48.9
[CH2]S(=O)(=O)c1ccc2c(C=C)c[nH]c2c1: C=Cc1c[nH]c2cc(S([CH2-])(=O)=O)ccc12, 53.7
CC(=O)[CH]C=NCC(C)(C)C: CC(=O)[CH-]C=NCC(C)(C)C, 54.5
CC(=O)NC1[CH]C(=O)N(O)C1: CC(=O)NC1[CH-]C(=O)N(O)C1, 57.3
[CH2]C(=O)c1ccc([N+](=O)[O-])o1: [CH2-]C(=O)c1ccc([N+](=O)[O-])o1, 61.4
C=CC1=C[N]c2cc(S(C)(=O)=O)ccc21: C=Cc1c[n-]c2cc(S(C)(=O)=O)ccc12, 70.0
CC(=O)[N]C1CC(=O)N(O)C1: CC(=O)[N-]C1CC(=O)N(O)C1, 76.2